## Reaction energies (calculated, gas phase, 298.15 K, from a machine-learned potential, ±0.04 eV)

reaction	type	ΔH (eV)
NCC=Cc1cccc(C(=O)O)c1 + CN (methylamine) = CNC(=O)c1cccc(C=CCN)c1 + O (water)	condensation of the acid with methylamine	-0.241
NCC=Cc1cccc(C(=O)O)c1 + ClCl (chlorine) = NCC=Cc1ccc(Cl)c(C(=O)O)c1 + Cl (hydrogen chloride)	chlorination of the aromatic ring	-1.029
NCC=Cc1cccc(C(F)(F)F)c1 + BrBr (bromine) = NCC(Br)C(Br)c1cccc(C(F)(F)F)c1	addition of bromine to the C=C bond	-1.150
NCC=Cc1cccc(C(F)(F)F)c1 + O (water) = NCC(O)Cc1cccc(C(F)(F)F)c1	addition of water to the C=C bond	-0.488
NCC=Cc1cccc(Cc2ccccc2)c1 + [H][H] (hydrogen) = NCCCc1cccc(Cc2ccccc2)c1	hydrogenation of the C=C bond	-1.163
NCC=Cc1cccc(Cc2ccccc2)c1 + Br (hydrogen bromide) = NCC(Br)Cc1cccc(Cc2ccccc2)c1	addition of hydrogen bromide to the C=C bond	-0.821
NCC=Cc1cccc(Cl)c1 + Br (hydrogen bromide) = NCCC(Br)c1cccc(Cl)c1	addition of hydrogen bromide to the C=C bond	-0.665
NCC=Cc1cccc(Cl)c1 + ClCl (chlorine) = NC(Cl)C=Cc1cccc(Cl)c1 + Cl (hydrogen chloride)	chlorination of a saturated carbon	-1.520
NCc1cccc(C=CC(F)F)c1 + BrBr (bromine) = NCc1cccc(C(Br)C(Br)C(F)F)c1	addition of bromine to the C=C bond	-1.011
NCc1cccc(C=CC(F)F)c1 + C=CC=C (1,3-butadiene) = NCc1cccc(C2CC=CCC2C(F)F)c1	Diels-Alder reaction with 1,3-butadiene	-1.687
Nc1ccc(-c2cccc(C=CCCl)c2)cc1 + O[N+](=O)[O-] (nitric acid) = Nc1ccc(-c2cc(C=CCCl)cc([N+](=O)[O-])c2)cc1 + O (water)	nitration of the aromatic ring with nitric acid	-1.334
Nc1ccc(-c2cccc(C=CCCl)c2)cc1 + [H][H] (hydrogen) = Nc1ccc(-c2cccc(CCCCl)c2)cc1	hydrogenation of the C=C bond	-1.230
Nc1ccc(C=Cc2cccc(Br)c2)cc1 + O[N+](=O)[O-] (nitric acid) = Nc1ccc(C=Cc2cc(Br)cc([N+](=O)[O-])c2)cc1 + O (water)	nitration of the aromatic ring with nitric acid	-1.285
Nc1ccc(C=Cc2cccc(Br)c2)cc1 + [H][H] (hydrogen) = Nc1ccc(CCc2cccc(Br)c2)cc1	hydrogenation of the C=C bond	-1.056
O=C(O)CC=Cc1cccc(-c2ccccc2)c1 + O (water) = O=C(O)CCC(O)c1cccc(-c2ccccc2)c1	addition of water to the C=C bond	-0.422
O=C(O)CC=Cc1cccc(-c2ccccc2)c1 + ClCl (chlorine) = O=C(O)C(Cl)C=Cc1cccc(-c2ccccc2)c1 + Cl (hydrogen chloride)	chlorination of a saturated carbon	-1.096